## Conformers, calculated (gas phase, atoms numbered as in the SMILES, hydrogens last, machine-learned potential, ±0.4 kJ/mol)

### C=C(NO)[C@H](S)S(=O)(=O)[C@@]1(O[C@H]2CCS2)C[C@H]1CSc1ncco1

| conformer | shape | energy above the lowest (kJ/mol) |
| --- | --- | --- |
| 1 | C1-C2-N3-O4 -10°; C2-N3-O4-H28 118°; C1-C2-C5-S6 -120°; C2-C5-S6-H30 -40°; C2-C5-S7-O8 -66°; hydrogen bond N3-H···O9 2.19 Å | 0.00 |
| 2 | C1-C2-N3-O4 -14°; C2-N3-O4-H28 121°; C1-C2-C5-S6 -117°; C2-C5-S6-H30 -32°; C2-C5-S7-O8 -45° | 2.84 |
| 3 | C1-C2-N3-O4 -15°; C2-N3-O4-H28 120°; C1-C2-C5-S6 90°; C2-C5-S6-H30 -53°; C2-C5-S7-O8 -168° | 6.00 |
| 4 | C1-C2-N3-O4 12°; C2-N3-O4-H28 -115°; C1-C2-C5-S6 -130°; C2-C5-S6-H30 -93°; C2-C5-S7-O8 -25° | 8.53 |

### CC(=O)N[C@]1(C)CCCC[C@H]1C(F)F

| conformer | shape | energy above the lowest (kJ/mol) |
| --- | --- | --- |
| 1 | C1-C2-N4-C5 -177°; C2-N4-C5-C6 178°; C10-C11-C12-F13 52°; N4 on C5 equatorial; C6 on C5 axial; C12 on C11 equatorial | 0.00 |
| 2 | C1-C2-N4-C5 -178°; C2-N4-C5-C6 60°; C10-C11-C12-F13 -58°; N4 on C5 equatorial; C6 on C5 axial; C12 on C11 equatorial | 3.15 |
| 3 | C1-C2-N4-C5 176°; C2-N4-C5-C6 -60°; C10-C11-C12-F13 67°; N4 on C5 axial; C6 on C5 equatorial; C12 on C11 axial | 4.39 |
| 4 | C1-C2-N4-C5 175°; C2-N4-C5-C6 -43°; C10-C11-C12-F13 -66°; N4 on C5 equatorial; C6 on C5 axial; C12 on C11 equatorial | 6.95 |
| 5 | C1-C2-N4-C5 174°; C2-N4-C5-C6 -61°; C10-C11-C12-F13 79°; N4 on C5 axial; C6 on C5 equatorial; C12 on C11 axial | 10.13 |

### CC(=O)N[C@]1(C)CCCC[C@@H]1C(F)F

| conformer | shape | energy above the lowest (kJ/mol) |
| --- | --- | --- |
| 1 | C1-C2-N4-C5 -174°; C2-N4-C5-C6 60°; C10-C11-C12-F13 62°; N4 on C5 axial; C6 on C5 equatorial; C12 on C11 equatorial | 0.00 |
| 2 | C1-C2-N4-C5 172°; C2-N4-C5-C6 -61°; C10-C11-C12-F13 51°; N4 on C5 equatorial; C6 on C5 axial; C12 on C11 axial | 4.68 |
| 3 | C1-C2-N4-C5 -174°; C2-N4-C5-C6 -46°; C10-C11-C12-F13 73°; N4 on C5 axial; C6 on C5 equatorial; C12 on C11 equatorial | 7.74 |
| 4 | C1-C2-N4-C5 180°; C2-N4-C5-C6 -45°; C10-C11-C12-F13 73°; N4 on C5 axial; C6 on C5 equatorial; C12 on C11 equatorial | 8.14 |
| 5 | C1-C2-N4-C5 -177°; C2-N4-C5-C6 61°; C10-C11-C12-F13 157°; N4 on C5 equatorial; C6 on C5 axial; C12 on C11 axial | 11.07 |

### C[S@](=O)CC(=O)C[C@@H](O)C=O

| conformer | shape | energy above the lowest (kJ/mol) |
| --- | --- | --- |
| 1 | C1-S2-C4-C5 64°; S2-C4-C5-O6 -78°; C4-C5-C7-C8 -71°; C5-C7-C8-O9 -54°; C7-C8-O9-H20 81°; hydrogen bond O9-H···O3 1.83 Å | 0.00 |
| 2 | C1-S2-C4-C5 58°; S2-C4-C5-O6 -103°; C4-C5-C7-C8 32°; C5-C7-C8-O9 53°; C7-C8-O9-H20 122°; hydrogen bond O9-H···O11 2.04 Å | 6.20 |
| 3 | C1-S2-C4-C5 65°; S2-C4-C5-O6 -100°; C4-C5-C7-C8 107°; C5-C7-C8-O9 -60°; C7-C8-O9-H20 134°; hydrogen bond O9-H···O11 2.03 Å | 9.84 |
| 4 | C1-S2-C4-C5 62°; S2-C4-C5-O6 -94°; C4-C5-C7-C8 -150°; C5-C7-C8-O9 -64°; C7-C8-O9-H20 71°; hydrogen bond O9-H···O6 2.19 Å | 13.11 |

### N#C[C@]1(C(F)F)[C@H](NC(=O)Nc2cnccn2)CO[C@H]1Cl

| conformer | shape | energy above the lowest (kJ/mol) |
| --- | --- | --- |
| 1 | C2-C3-C4-F5 -176°; C3-C7-N8-C9 -60°; C7-N8-C9-O10 -8°; N8-C9-N11-C12 -12°; C9-N11-C12-C13 -171°; hydrogen bond N8-H···N17 1.91 Å | 0.00 |
| 2 | C2-C3-C4-F5 -176°; C3-C7-N8-C9 -60°; C7-N8-C9-O10 -6°; N8-C9-N11-C12 -8°; C9-N11-C12-C13 -176°; hydrogen bond N8-H···N17 1.92 Å | 0.05 |
| 3 | C2-C3-C4-F5 -169°; C3-C7-N8-C9 173°; C7-N8-C9-O10 6°; N8-C9-N11-C12 7°; C9-N11-C12-C13 177°; hydrogen bond N8-H···N17 1.87 Å | 0.77 |
| 4 | C2-C3-C4-F5 -156°; C3-C7-N8-C9 160°; C7-N8-C9-O10 -2°; N8-C9-N11-C12 -3°; C9-N11-C12-C13 180°; hydrogen bond N8-H···N17 1.89 Å | 3.70 |
| 5 | C2-C3-C4-F5 62°; C3-C7-N8-C9 169°; C7-N8-C9-O10 -5°; N8-C9-N11-C12 178°; C9-N11-C12-C13 10° | 4.46 |

### N#C[C@]1(C(F)F)[C@H](NC(=O)Nc2cnccn2)CO[C@@H]1Cl

| conformer | shape | energy above the lowest (kJ/mol) |
| --- | --- | --- |
| 1 | C2-C3-C4-F5 180°; C3-C7-N8-C9 71°; C7-N8-C9-O10 12°; N8-C9-N11-C12 15°; C9-N11-C12-C13 169°; hydrogen bond N8-H···N17 1.91 Å | 0.00 |
| 2 | C2-C3-C4-F5 62°; C3-C7-N8-C9 97°; C7-N8-C9-O10 15°; N8-C9-N11-C12 13°; C9-N11-C12-C13 169°; hydrogen bond N8-H···N17 1.90 Å | 5.49 |
| 3 | C2-C3-C4-F5 -67°; C3-C7-N8-C9 136°; C7-N8-C9-O10 6°; N8-C9-N11-C12 8°; C9-N11-C12-C13 171°; hydrogen bond N8-H···N17 1.88 Å | 13.26 |
| 4 | C2-C3-C4-F5 -179°; C3-C7-N8-C9 72°; C7-N8-C9-O10 8°; N8-C9-N11-C12 175°; C9-N11-C12-C13 -2° | 14.27 |
| 5 | C2-C3-C4-F5 71°; C3-C7-N8-C9 165°; C7-N8-C9-O10 -7°; N8-C9-N11-C12 -178°; C9-N11-C12-C13 1° | 22.79 |